**Bond dissociation enthalpies of O=NOc1cccc(CC(F)(F)F)c1 (calculated, gas phase, 298.15 K, from a machine-learned potential, ±2 kJ/mol)**

bond: radicals formed; bond dissociation enthalpy (kJ/mol)
C-F: O=NOc1cccc(C[C](F)F)c1 + [F]; 533.6
C-H: O=NOc1[c]c(CC(F)(F)F)ccc1 + [H]; 478.7
C-H: O=NOc1[c]ccc(CC(F)(F)F)c1 + [H]; 478.2
C-H: O=NOc1cc[c]c(CC(F)(F)F)c1 + [H]; 476.5
C-H: O=NOc1c[c]cc(CC(F)(F)F)c1 + [H]; 473.6
C-C: O=NOc1c[c]ccc1 + [CH2]C(F)(F)F; 441.1
C-H: O=NOc1cccc([CH]C(F)(F)F)c1 + [H]; 384.7
C-C: [CH2]c1cccc(ON=O)c1 + F[C](F)F; 369.8
C-O: [O]N=O + FC(F)(F)Cc1c[c]ccc1; 305.1
N-O: [N]=O + [O]c1cccc(CC(F)(F)F)c1; 85.0